Distorted molecules, computed positions (Å), displacements from the relaxed shape (Å), forces (kJ/mol/Å, ±0.9) and work on the way back, half of force times distance (kJ/mol). Atoms in the order of the SMILES, hydrogens last

## C#C/C=C(/C(=O)OC)C1CC1

atom x y z dx dy dz Fx Fy Fz work
C1 0.223 3.288 2.582 0.005 0.020 -0.007 -117.3 -379.9 -126.6 3.6
C2 -0.121 2.158 2.205 -0.010 -0.001 -0.036 83.0 287.2 123.1 2.8
C3 -0.531 0.850 1.863 -0.014 -0.002 0.001 17.2 89.2 -9.3 0.2
C4 -0.236 0.315 0.679 -0.035 0.042 -0.004 58.9 -226.4 -136.3 5.5
C5 -0.736 -1.124 0.507 0.012 -0.015 -0.010 -99.8 80.5 146.4 1.9
O6 -1.420 -1.687 1.354 -0.019 0.003 0.005 82.8 36.1 -103.2 1.0
O7 -0.423 -1.664 -0.664 0.018 -0.010 0.006 -2.3 33.7 4.8 0.2
C8 -0.976 -2.954 -0.867 -0.022 0.024 -0.007 146.9 -94.7 26.8 2.8
C9 0.622 0.950 -0.362 0.007 -0.027 -0.036 -59.9 235.9 173.5 6.5
C10 1.634 0.348 -1.259 -0.007 0.035 -0.042 42.5 -154.6 56.4 4.0
C11 0.402 0.887 -1.848 0.004 -0.005 -0.028 -53.4 -2.6 -4.2 0.0
H12 0.477 4.237 2.891 -0.035 -0.005 -0.002 37.8 125.9 38.1 1.0
H13 -1.123 0.311 2.565 -0.007 0.023 0.002 -27.8 -36.6 28.5 0.3
H14 -2.037 -2.954 -0.825 0.002 0.016 -0.008 -78.7 13.3 -10.5 -0.1
H15 -0.588 -3.639 -0.096 -0.015 0.005 -0.005 -26.4 24.3 -23.7 -0.3
H16 -0.564 -3.259 -1.821 0.045 0.024 0.021 -32.1 -10.0 -16.9 1.0
H17 0.891 1.970 0.030 -0.013 0.011 0.009 -18.7 -102.3 -68.0 0.7
H18 2.562 0.861 -1.341 -0.009 0.016 0.006 41.2 28.2 -16.1 0.0
H19 1.698 -0.729 -1.169 -0.019 0.031 0.012 18.3 10.6 -30.1 0.2
H20 0.471 1.823 -2.355 -0.006 0.003 0.010 -14.9 31.5 -34.3 0.1
H21 -0.332 0.173 -2.183 0.011 -0.026 -0.003 2.6 10.8 -18.8 0.1

Sum of the work: 31.8 kJ/mol. Energy above the relaxed shape: 31.9 kJ/mol

## OCCC#CCc1ccc(F)cc1

atom x y z dx dy dz Fx Fy Fz work
O1 -1.015 1.977 -2.075 0.045 -0.011 0.014 -167.6 153.6 -84.8 5.2
C2 -2.367 1.930 -1.601 0.034 0.002 0.052 -59.3 156.7 -282.1 8.2
C3 -2.518 2.316 -0.161 0.023 0.023 0.016 -234.4 -30.0 -61.2 3.5
C4 -1.763 1.445 0.626 -0.015 0.059 -0.026 556.8 -640.5 548.0 30.2
C5 -1.044 0.580 1.303 0.001 -0.037 0.042 -378.1 509.2 -393.1 17.9
C6 -0.105 -0.322 1.994 0.069 -0.005 0.013 -261.8 -104.5 -19.5 8.9
C7 0.817 -0.984 1.009 -0.037 -0.045 -0.055 208.6 429.9 282.1 21.3
C8 2.110 -0.311 0.875 0.008 0.035 -0.018 -517.1 -147.2 148.3 6.0
C9 2.950 -0.844 0.085 -0.091 0.047 0.060 735.8 -311.6 -566.3 57.8
C10 2.734 -2.071 -0.688 0.028 -0.033 -0.018 -269.0 167.3 216.7 8.5
F11 3.620 -2.572 -1.533 0.014 0.003 -0.023 26.5 16.7 14.9 0.0
C12 1.483 -2.646 -0.502 0.006 0.009 0.026 158.6 -73.2 -106.7 1.2
C13 0.540 -2.086 0.367 -0.012 0.008 0.022 -196.8 -267.3 -158.9 1.6
H14 -0.515 1.402 -1.555 0.034 0.010 -0.021 116.2 -138.6 127.7 0.1
H15 -2.950 2.696 -2.292 0.001 0.053 -0.031 110.7 -147.0 138.9 6.0
H16 -2.769 0.948 -1.816 0.056 0.014 0.008 -24.8 -25.6 18.7 0.8
H17 -2.182 3.306 -0.038 0.017 -0.011 -0.010 13.7 132.4 25.1 0.7
H18 -3.598 2.193 0.150 -0.006 -0.051 0.037 89.5 51.1 -45.7 2.4
H19 -0.775 -1.097 2.460 0.007 0.001 0.020 71.7 43.3 -22.8 0.0
H20 0.316 0.222 2.818 -0.011 0.009 0.026 78.0 9.4 17.8 0.2
H21 2.334 0.505 1.435 -0.011 -0.049 -0.008 39.3 218.9 140.8 6.1
H22 4.030 -0.470 -0.125 0.017 -0.027 -0.011 -187.3 -13.2 69.2 1.8
H23 1.320 -3.568 -1.030 0.061 -0.017 0.058 -41.7 -19.0 -10.0 1.4
H24 -0.496 -2.525 0.436 -0.080 0.036 -0.031 132.9 28.9 2.9 4.8

Sum of the work: 194.5 kJ/mol. Energy above the relaxed shape: 193.5 kJ/mol

## C#CCC1=C[C@@H]1C(C)=O

atom x y z dx dy dz Fx Fy Fz work
C1 -0.576 -2.277 1.803 -0.046 -0.071 0.015 26.0 9.7 -18.1 1.1
C2 -0.444 -2.085 0.627 0.003 -0.044 0.029 -36.4 72.5 -112.1 3.3
C3 -0.397 -1.766 -0.822 -0.050 0.052 0.023 519.2 -148.9 159.7 15.0
C4 -0.062 -0.396 -1.172 0.002 0.003 -0.001 0.3 195.8 -8.8 -0.3
C5 0.586 0.537 -1.818 -0.013 0.019 -0.032 -307.8 -154.8 276.3 3.9
C6 -0.588 1.019 -0.960 -0.009 0.014 0.004 22.6 27.0 23.4 -0.1
C7 -0.386 1.822 0.360 -0.019 0.104 0.030 405.8 -502.5 -346.5 35.2
C8 0.894 1.477 1.077 0.001 0.055 -0.029 -83.5 36.8 183.7 1.7
O9 -1.217 2.520 0.723 -0.026 0.006 -0.005 -393.9 382.3 218.9 -5.7
H10 -0.549 -2.395 2.838 0.058 -0.042 0.002 -12.6 -20.7 77.4 -0.1
H11 -1.201 -2.118 -1.287 0.091 -0.018 0.027 -358.3 -99.4 -174.8 17.8
H12 0.441 -2.455 -1.244 0.011 -0.002 0.025 -107.4 105.3 53.9 0.0
H13 1.313 0.827 -2.440 -0.068 -0.007 0.010 231.8 91.8 -206.6 9.2
H14 -1.533 1.301 -1.428 -0.041 -0.021 0.035 16.3 0.2 -9.0 0.5
H15 0.906 0.416 1.290 -0.032 0.051 -0.074 -28.3 -35.9 9.3 0.8
H16 1.790 1.612 0.521 0.015 -0.035 0.017 60.5 64.4 -48.1 1.1
H17 0.860 2.008 2.057 -0.039 -0.017 0.048 45.7 -23.8 -78.6 2.6

Sum of the work: 85.8 kJ/mol. Energy above the relaxed shape: 84.6 kJ/mol